**Reaction enthalpies from bond strengths (calculated, gas phase, 298.15 K, bond dissociation enthalpies in kcal/mol, machine-learned potential, ±0.5 kcal/mol)**

C#CC(C)CCO + bromine, BrBr -> bromoacetylene, C#CBr + CC(Br)CCO; broken C-C in C#CC(C)CCO 124.1, Br-Br in bromine, BrBr 46.0; formed C-Br in bromoacetylene, C#CBr 95.3, C-Br in CC(Br)CCO 72.0; ΔH 170.1 - 167.3 = 2.8 kcal/mol